Computed reaction thermochemistry (isolated molecules, 298.15 K, ±2 kJ/mol):

reaction: ΔH (kJ/mol); Gibbs energy of reaction (kJ/mol)
- CC(=NO)C(=O)O + chlorine (ClCl) -> O=C(O)C(CCl)=NO + hydrogen chloride (Cl): -96.2; -92.8
- CC(=NO)C(=O)O + methane (C) -> acetic acid (CC(=O)O) + CC=NO: 14.8; 4.1
- CC(=NO)C(=O)O -> CC=NO + carbon dioxide (O=C=O): -23.2; -67.4
- CC(=NO)C(=O)O + methylamine (CN) -> CNC(=O)C(C)=NO + water (O): -40.8; -39.8